# Bond dissociation enthalpy by substituent (computed, isolated molecules, 298.15 K, machine-learned potential, ±0.5 kcal/mol)

| substituent | molecule | product | bond dissociation enthalpy (kcal/mol) |
| --- | --- | --- | --- |
| H | ClCCCCl | [Cl] + [CH2]CCCl | 85.5 |
| methoxymethyl | COCC(Cl)CCCl | COC[CH]CCCl + [Cl] | 85.7 |
| hydroxy | OC(Cl)CCCl | O[CH]CCCl + [Cl] | 83.9 |
| 2-thienyl | ClCCC(Cl)c1cccs1 | ClCC[CH]c1cccs1 + [Cl] | 69.8 |
| cyclopropyl | ClCCC(Cl)C1CC1 | ClCC[CH]C1CC1 + [Cl] | 84.4 |
| hydroxymethyl | OCC(Cl)CCCl | OC[CH]CCCl + [Cl] | 87.1 |
| trimethylsilyl | C[Si](C)(C)C(Cl)CCCl | C[Si](C)(C)[CH]CCCl + [Cl] | 82.8 |

| substituent | molecule | product | bond dissociation enthalpy (kcal/mol) |
| --- | --- | --- | --- |
| dimethylamino | CN(C)CC(O)CC=O | CN(C)CC(O)[CH]C=O + [H] | 91.4 |
| benzyl | O=CCC(O)CCc1ccccc1 | O=C[CH]C(O)CCc1ccccc1 + [H] | 92.5 |
| methylsulfonyl | CS(=O)(=O)CC(O)CC=O | CS(=O)(=O)CC(O)[CH]C=O + [H] | 92.5 |
| ethynyl | C#CCC(O)CC=O | C#CCC(O)[CH]C=O + [H] | 93.0 |
| fluoro | O=CCC(O)CF | O=C[CH]C(O)CF + [H] | 93.0 |
| H | CC(O)CC=O | CC(O)[CH]C=O + [H] | 93.1 |
| acetamido | CC(=O)NCC(O)CC=O | CC(=O)NCC(O)[CH]C=O + [H] | 91.7 |

| substituent | molecule | product | bond dissociation enthalpy (kcal/mol) |
| --- | --- | --- | --- |
| allyl | C=CCCC(OC)OC | C=CCCC([O])OC + [CH3] | 81.7 |
| formyl | COC(CC=O)OC | [CH3] + COC([O])CC=O | 82.5 |
| trifluoromethyl | COC(CC(F)(F)F)OC | [CH3] + COC([O])CC(F)(F)F | 84.4 |
| methylsulfinyl | COC(CS(C)=O)OC | [CH3] + COC([O])CS(C)=O | 81.3 |
| 4-aminophenyl | COC(Cc1ccc(N)cc1)OC | [CH3] + COC([O])Cc1ccc(N)cc1 | 82.3 |
| bromo | COC(CBr)OC | [CH3] + COC([O])CBr | 84.5 |
| chloro | COC(CCl)OC | [CH3] + COC([O])CCl | 84.3 |
| cyclobutyl | COC(CC1CCC1)OC | [CH3] + COC([O])CC1CCC1 | 82.2 |